**Calculated conformers (isolated molecules, atoms numbered as in the SMILES, hydrogens last, machine-learned potential, ±0.1 kcal/mol)**

**N#C[C@H]1CC[C@H](C(=O)c2cccnn2)[C@H]2SCCC[C@H]21**

conformer: shape | relative energy (kcal/mol)
- 1: C5-C6-C7-O8 -50°; C6-C7-C9-C10 175°; C2 on C3 equatorial; C7 on C6 equatorial; S16 on C15 equatorial; C19 on C20 axial; C6 on C15 axial; C3 on C20 equatorial | 0.00
- 2: C5-C6-C7-O8 105°; C6-C7-C9-C10 -168°; C2 on C3 equatorial; C7 on C6 equatorial; S16 on C15 equatorial; C19 on C20 axial; C6 on C15 axial; C3 on C20 equatorial | 1.79
- 3: C5-C6-C7-O8 -109°; C6-C7-C9-C10 -174°; C2 on C3 axial; C7 on C6 axial; S16 on C15 axial; C19 on C20 equatorial; C6 on C15 equatorial; C3 on C20 axial | 5.35
- 4: C5-C6-C7-O8 -52°; C6-C7-C9-C10 173° | 5.72
- 5: C5-C6-C7-O8 -14°; C6-C7-C9-C10 176°; C2 on C3 axial; C7 on C6 axial; S16 on C15 axial; C19 on C20 equatorial; C6 on C15 equatorial; C3 on C20 axial | 6.24

**N#C[C@H]1CC[C@H](C(=O)c2cccnn2)[C@H]2SCCC[C@@H]21**

- 1: C5-C6-C7-O8 -65°; C6-C7-C9-C10 171°; C2 on C3 equatorial; C7 on C6 equatorial; S16 on C15 equatorial; C19 on C20 equatorial; C6 on C15 equatorial; C3 on C20 equatorial | 0.00
- 2: C5-C6-C7-O8 -75°; C6-C7-C9-C10 174°; C2 on C3 equatorial; C7 on C6 equatorial; S16 on C15 equatorial; C19 on C20 equatorial; C6 on C15 equatorial; C3 on C20 equatorial | 0.00
- 3: C5-C6-C7-O8 103°; C6-C7-C9-C10 -168°; C2 on C3 equatorial; C7 on C6 equatorial; S16 on C15 equatorial; C19 on C20 equatorial; C6 on C15 equatorial; C3 on C20 equatorial | 0.20

**N#C[C@H]1CC[C@H](C(=O)c2cccnn2)[C@@H]2SCCC[C@H]21**

- 1: C5-C6-C7-O8 -68°; C6-C7-C9-C10 169°; C2 on C3 axial; C7 on C6 axial; S16 on C15 equatorial; C19 on C20 equatorial; C6 on C15 equatorial; C3 on C20 equatorial | 0.00
- 2: C5-C6-C7-O8 -74°; C6-C7-C9-C10 173°; C2 on C3 axial; C7 on C6 axial; S16 on C15 equatorial; C19 on C20 equatorial; C6 on C15 equatorial; C3 on C20 equatorial | 0.03
- 3: C5-C6-C7-O8 -83°; C6-C7-C9-C10 174°; C2 on C3 axial; C7 on C6 axial; S16 on C15 equatorial; C19 on C20 equatorial; C6 on C15 equatorial; C3 on C20 equatorial | 0.04
- 4: C5-C6-C7-O8 93°; C6-C7-C9-C10 -152°; C2 on C3 axial; C7 on C6 axial; S16 on C15 equatorial; C19 on C20 equatorial; C6 on C15 equatorial; C3 on C20 equatorial | 4.32
- 5: C5-C6-C7-O8 -11°; C6-C7-C9-C10 174° | 4.71

**N#C[C@H]1CC[C@@H](C(=O)c2cccnn2)[C@H]2SCCC[C@H]21**

- 1: C5-C6-C7-O8 6°; C6-C7-C9-C10 -166°; C2 on C3 axial; C7 on C6 equatorial; S16 on C15 axial; C19 on C20 equatorial; C6 on C15 equatorial; C3 on C20 axial | 0.00
- 2: C5-C6-C7-O8 42°; C6-C7-C9-C10 -163°; C2 on C3 equatorial; C7 on C6 axial; S16 on C15 equatorial; C19 on C20 axial; C6 on C15 axial; C3 on C20 equatorial | 2.31
- 3: C5-C6-C7-O8 17°; C6-C7-C9-C10 -175° | 4.63
- 4: C5-C6-C7-O8 40°; C6-C7-C9-C10 -164° | 6.09

**N#C[C@H]1CC[C@H](C(F)F)C[C@@H](C(=O)c2ccco2)[C@H]1B(O)O**

- 1: C5-C6-C7-F8 62°; C10-C11-C12-O13 52°; C11-C12-C14-C15 -178°; C11-C19-B20-O21 -40°; C19-B20-O21-H37 1°; hydrogen bond O21-H···O13 1.83 Å | 0.00
- 2: C5-C6-C7-F8 -64°; C10-C11-C12-O13 20°; C11-C12-C14-C15 -175°; C11-C19-B20-O21 91°; C19-B20-O21-H37 175° | 6.80
- 3: C5-C6-C7-F8 62°; C10-C11-C12-O13 97°; C11-C12-C14-C15 175°; C11-C19-B20-O21 -138°; C19-B20-O21-H37 -177° | 6.90
- 4: C5-C6-C7-F8 56°; C10-C11-C12-O13 87°; C11-C12-C14-C15 -4°; C11-C19-B20-O21 -127°; C19-B20-O21-H37 -175° | 8.39
- 5: C5-C6-C7-F8 177°; C10-C11-C12-O13 103°; C11-C12-C14-C15 175°; C11-C19-B20-O21 12°; C19-B20-O21-H37 176° | 8.57

**N#C[C@H]1CC[C@H]([C@H](N)/C=N/c2nnc[nH]2)c2cnncc21**

- 1: C5-C6-C7-N8 61°; C6-C7-N8-H29 -145°; C6-C7-C9-N10 127°; C9-N10-C11-N12 27° | 0.00
- 2: C5-C6-C7-N8 -75°; C6-C7-N8-H29 166°; C6-C7-C9-N10 112°; C9-N10-C11-N12 -25° | 0.73
- 3: C5-C6-C7-N8 61°; C6-C7-N8-H29 164°; C6-C7-C9-N10 113°; C9-N10-C11-N12 37° | 0.78
- 4: C5-C6-C7-N8 65°; C6-C7-N8-H29 170°; C6-C7-C9-N10 -88°; C9-N10-C11-N12 -24° | 1.54
- 5: C5-C6-C7-N8 54°; C6-C7-N8-H29 170°; C6-C7-C9-N10 -112°; C9-N10-C11-N12 14° | 1.81